Effects of one substituent, calculated (gas phase):

Length of the C-C bond:

substituent: molecule, length of the C-C bond (Å)
H: CC(=O)NCCN, 1.509
carboxy: NCCNC(=O)CC(=O)O, 1.513
tert-butyl: CC(C)(C)CC(=O)NCCN, 1.513
isopropyl: CC(C)CC(=O)NCCN, 1.513
mercapto: NCCNC(=O)CS, 1.514
hydroxymethyl: NCCNC(=O)CCO, 1.514
fluoro: NCCNC(=O)CF, 1.514
benzyl: NCCNC(=O)CCc1ccccc1, 1.514
carbamoyl: NCCNC(=O)CC(N)=O, 1.515
methoxy: COCC(=O)NCCN, 1.515
ethyl: CCCC(=O)NCCN, 1.515
trifluoromethoxy: NCCNC(=O)COC(F)(F)F, 1.515
methyl: CCC(=O)NCCN, 1.516
methylsulfonyl: CS(=O)(=O)CC(=O)NCCN, 1.516
formyl: NCCNC(=O)CC=O, 1.517
bromo: NCCNC(=O)CBr, 1.518
vinyl: C=CCC(=O)NCCN, 1.519
hydroperoxy: NCCNC(=O)COO, 1.519
chloro: NCCNC(=O)CCl, 1.519
cyclopropyl: NCCNC(=O)CC1CC1, 1.520
methoxymethyl: COCCC(=O)NCCN, 1.520
nitrooxy: NCCNC(=O)CO[N+](=O)[O-], 1.520
acetoxy: CC(=O)OCC(=O)NCCN, 1.520
aminomethyl: NCCNC(=O)CCN, 1.521
methylperoxy: COOCC(=O)NCCN, 1.521
amino: NCCNC(=O)CN, 1.521
hydroxy: NCCNC(=O)CO, 1.521
dimethylamino: CN(C)CC(=O)NCCN, 1.521
acetyl: CC(=O)CC(=O)NCCN, 1.522
methylsulfonyloxy: CS(=O)(=O)OCC(=O)NCCN, 1.523
methoxycarbonyl: COC(=O)CC(=O)NCCN, 1.523
methylthio: CSCC(=O)NCCN, 1.524
trifluoromethyl: NCCNC(=O)CC(F)(F)F, 1.525
azidocarbonyl: [N-]=[N+]=NC(=O)CC(=O)NCCN, 1.526
phenyl: NCCNC(=O)Cc1ccccc1, 1.526
acetamido: CC(=O)NCC(=O)NCCN, 1.527
2-furyl: NCCNC(=O)Cc1ccco1, 1.527
ethynyl: C#CCC(=O)NCCN, 1.528
nitro: NCCNC(=O)C[N+](=O)[O-], 1.530
cyano: N#CCC(=O)NCCN, 1.530

acetoxy: CC(=O)OC=C=CCC1CC1, 1.505
H: C=C=CCC1CC1, 1.505
cyanomethyl: N#CCC=C=CCC1CC1, 1.506
cyano: N#CC=C=CCC1CC1, 1.506
propargyl: C#CCC=C=CCC1CC1, 1.506
2-thienyl: C(=CCC1CC1)=Cc1cccs1, 1.506
4-pyridyl: C(=CCC1CC1)=Cc1ccncc1, 1.508
mercapto: SC=C=CCC1CC1, 1.508
methylthio: CSC=C=CCC1CC1, 1.509
4-chlorophenyl: Clc1ccc(C=C=CCC2CC2)cc1, 1.509

Length of the N:N bond:

substituent: molecule, length of the N:N bond (Å)
formyl: O=Cc1cc(Cl)n[nH]1, 1.335
acetyl: CC(=O)c1cc(Cl)n[nH]1, 1.335
ethynyl: C#Cc1cc(Cl)n[nH]1, 1.340
difluoromethyl: FC(F)c1cc(Cl)n[nH]1, 1.342
H: Clc1cc[nH]n1, 1.345
hydroxymethyl: OCc1cc(Cl)n[nH]1, 1.347
isopropyl: CC(C)c1cc(Cl)n[nH]1, 1.349
methyl: Cc1cc(Cl)n[nH]1, 1.350
acetoxy: CC(=O)Oc1cc(Cl)n[nH]1, 1.351
methylthio: CSc1cc(Cl)n[nH]1, 1.353
fluoro: Fc1cc(Cl)n[nH]1, 1.356
amino: Nc1cc(Cl)n[nH]1, 1.356
methoxy: COc1cc(Cl)n[nH]1, 1.359
hydroxy: Oc1cc(Cl)n[nH]1, 1.359